## Calculated isomers (gas phase, 298.15 K)

### C12H15F3Si (±0.3 kcal/mol)

isomer	enthalpy above the lowest of these (kcal/mol)
FC(F)(F)c1ccc([C@H]2CC[C@@H]([SiH3])C2)cc1	0.0
FC(F)(F)c1ccc([C@H]2CC[C@H]([SiH3])C2)cc1	0.1

### C4H6ClNO (±0.17 kcal/mol)

isomer	enthalpy above the lowest of these (kcal/mol)
OC/N=C/C=C/Cl	0.0
OC/N=C/C=C\Cl	0.2
OC/N=C\C=C\Cl	2.6

### C3H9N3 (±0.16 kcal/mol)

isomer	enthalpy above the lowest of these (kcal/mol)
C/N=C(\N)CN	0.0
C/N=C(/N)CN	2.6

### C5H3F3N2 (±0.5 kcal/mol)

isomer	enthalpy above the lowest of these (kcal/mol)
Fc1cnc(C(F)F)cn1	0.0
FC(F)(F)c1cccnn1	11.7
FC(F)(F)c1ccnnc1	11.8